**Geometry (computed, gas phase, Å, at the energy minimum)**

OC[C@@H](O)Cc1ccccc1, C9H12O2:

Rotational constants (GHz): 2.971, 0.531, 0.504

23
OC[C@@H](O)Cc1ccccc1
H 0.0903 1.9328 0.4609
H 3.7452 -0.8674 -0.5240
H -1.9017 2.8028 -0.7334
C 0.6405 -0.1275 0.6440
C -0.3911 0.9656 0.6142
H -1.9217 -0.2076 -0.3488
H -2.8584 1.4167 -2.3960
C -2.4252 1.8528 -0.5801
C -1.4013 0.7433 -0.5073
H -0.9267 1.0006 1.5650
H 2.1004 0.9746 -0.4732
C 0.3597 -1.3498 1.2579
C 2.5062 -2.2183 0.5916
H 3.2265 -3.0236 0.5741
C 1.8692 0.0303 0.0027
C 2.7968 -1.0075 -0.0247
O -0.7708 0.7352 -1.7834
H -2.9808 1.9099 0.3547
H 1.0522 -3.3244 1.7205
O -3.3665 1.6214 -1.6061
C 1.2839 -2.3868 1.2353
H -0.1377 0.0131 -1.8053
H -0.5891 -1.4860 1.7615

OC[C@@H](O)S, C2H6O2S:

Rotational constants (GHz): 5.413, 3.099, 2.426

11
OC[C@@H](O)S
H 0.0213 0.0941 1.8604
H 1.7710 -0.0016 0.1058
C -0.1586 -0.4498 0.9375
H 0.6952 -0.1781 -2.0913
H -0.8575 1.8150 -0.3862
C 0.7186 0.1014 -0.1711
S 0.4794 1.8747 -0.4434
O -1.5279 -0.3130 0.6290
H 0.1063 -1.5007 1.0831
O 0.4183 -0.6736 -1.3173
H -1.6661 -0.7683 -0.2065

OC[C@@H](O)c1ccco1, C6H8O3:

Rotational constants (GHz): 3.147, 1.191, 1.063

17
OC[C@@H](O)c1ccco1
H -0.8266 2.9847 -1.7849
C -0.9706 0.8680 -1.0124
C -0.3510 2.1078 -1.3843
O -1.2424 -1.8831 -0.0575
C 0.6080 -1.3573 1.3858
H -0.3065 0.2206 2.0610
H 1.8229 2.6005 -1.2524
H 0.6793 -2.3888 1.7225
H -2.0079 0.5960 -1.0831
C 0.0278 0.0652 -0.5706
C 0.9702 1.9585 -1.1349
H -1.6678 -1.5884 0.7557
O 1.2249 0.7170 -0.6314
H 0.6854 -1.9547 -0.6706
H 1.5970 -0.8975 1.4173
O -0.2969 -0.7168 2.2734
C 0.0542 -1.3318 -0.0335

OC[C@@H](O)c1cccs1, C6H8O2S:

Rotational constants (GHz): 3.167, 0.836, 0.783

17
OC[C@@H](O)c1cccs1
H 1.5258 0.1672 -1.0741
S -1.7034 -0.5720 0.5929
H 0.1493 -1.4837 -2.0207
O 2.8380 -1.6068 0.3979
H 2.6034 -2.2925 -0.2332
C -0.6476 1.5563 -0.3444
C 0.8823 -0.5026 -0.4955
H 0.9843 -1.5977 1.3348
C -2.6147 0.8747 0.6626
O 0.6379 -1.7035 -1.2251
H -2.3346 2.9312 0.0740
C -1.9334 1.9317 0.1314
H 0.0537 2.2367 -0.8045
H 1.9043 -0.0826 1.3418
C 1.6390 -0.9504 0.7418
H -3.6068 0.8668 1.0811
C -0.3776 0.2275 -0.1606

OCC[C@@H](O)CCF, C5H11FO2:

Rotational constants (GHz): 4.737, 0.970, 0.849

19
OCC[C@@H](O)CCF
H 2.2651 1.0778 1.5352
H -1.5585 -2.0529 0.8768
C 0.1245 -0.0646 0.1532
O -1.7219 -2.2161 -1.1842
H 0.5521 1.7447 -0.9117
C 2.1195 1.4547 0.5231
C -1.3845 -0.0973 0.0002
H -3.0411 -1.4609 0.1302
H -1.6658 0.3933 -0.9342
H -1.8200 0.4725 0.8245
H -0.7856 -2.1102 -1.3803
H 0.0968 1.9889 0.7748
H 1.6257 -0.7432 -0.8988
C 0.6754 1.3535 0.0995
H 0.3859 -0.5099 1.1232
F 2.9255 0.6714 -0.3140
H 2.4932 2.4743 0.4578
O 0.6734 -0.8694 -0.8894
C -1.9596 -1.5066 0.0139